Isomers of C11H11FOSi (calculated, gas phase, 298.15 K, machine-learned potential, ±0.2 kcal/mol)

| isomer | enthalpy above the lowest of these (kcal/mol) |
| --- | --- |
| C=C/C=C(/C(=O)[SiH3])c1ccc(F)cc1 | 0.0 |
| C=C/C=C(\C(=O)[SiH3])c1ccc(F)cc1 | 2.0 |